Geometry and vibrations of Cc1nnc(S(=O)(=O)c2ccccc2)s1, C9H8N2O2S2 (computed, gas phase, Å, at the energy minimum)

Frequencies (harmonic, cm-1): 20, 31, 48, 89, 116, 137, 187, 209, 260, 295, 317, 345, 351, 405, 446, 462, 530, 578, 598, 620, 629, 642, 663, 698, 737, 770, 790, 861, 951, 997, 1000, 1015, 1016, 1045, 1061, 1091, 1098, 1101, 1129, 1178, 1196, 1203, 1238, 1328, 1348, 1398, 1414, 1445, 1473, 1482, 1490, 1515, 1516, 1632, 1636, 3057, 3130, 3160, 3189, 3201, 3208, 3216, 3220
Zero-point energy: 101.8 kcal/mol
Entropy at 298.15 K (vibrations below 60 cm^-1 counted as 60): 489.7 J/(mol K)
Rotational constants (GHz): 0.918, 0.328, 0.301

23
Cc1nnc(S(=O)(=O)c2ccccc2)s1 C9H8N2O2S2
H 0.57 3.91 1.39
C -1.08 1.04 0.76
C 2.18 -2.90 -2.96
S -1.80 0.15 -0.56
H 2.68 -3.67 -2.38
S 0.19 -0.92 -2.61
N 0.95 -2.61 -0.86
C 0.10 2.96 1.57
O -2.89 -0.63 -0.06
C 0.07 2.42 2.85
N -0.03 -1.87 -0.25
C -1.12 0.48 2.04
C -0.47 2.26 0.51
H 2.92 -2.19 -3.32
H 0.52 2.96 3.67
C 1.17 -2.24 -2.09
H 1.70 -3.36 -3.83
C -0.54 1.19 3.09
C -0.51 -0.97 -1.05
H -0.47 2.66 -0.50
O -1.97 1.03 -1.68
H -0.56 0.78 4.09
H -1.60 -0.47 2.20